## Isomers, computed (gas phase, 298.15 K, ±0.2 kcal/mol)

### C7H13NO3

| isomer | enthalpy above the lowest of these (kcal/mol) |
| --- | --- |
| COC(=O)[C@@H]1CCC[C@H](N)O1 | 0.0 |
| COC(=O)[C@@H]1CCC[C@@H](N)O1 | 2.3 |

### C8H8N2O4S

| isomer | enthalpy above the lowest of these (kcal/mol) |
| --- | --- |
| COC(=O)[C@@H]1C[C@@H]1C(=O)Oc1csnn1 | 3.5 |
| COC(=O)[C@@H]1C[C@H]1C(=O)Oc1csnn1 | 0.0 |

### C14H17BrNOPS

| isomer | enthalpy above the lowest of these (kcal/mol) |
| --- | --- |
| CP(C)[C@@H]1C[C@H](Cc2coc(Br)c2)Cc2scnc21 | 1.2 |
| CP(C)[C@@H]1C[C@@H](Cc2coc(Br)c2)Cc2scnc21 | 0.0 |

### C9H9NO2

| isomer | enthalpy above the lowest of these (kcal/mol) |
| --- | --- |
| C/C=C/c1ccc([N+](=O)[O-])cc1 | 0.0 |
| C/C=C\c1ccc([N+](=O)[O-])cc1 | 2.1 |

### C8H11ClO

| isomer | enthalpy above the lowest of these (kcal/mol) |
| --- | --- |
| C=CCCC(=O)/C=C\CCl | 1.3 |
| C=CCCC(=O)/C=C/CCl | 0.0 |

### C6H8F2N4O4

| isomer | enthalpy above the lowest of these (kcal/mol) |
| --- | --- |
| O/N=C(\NO)c1coc(N[C@@H](O)C(F)F)n1 | 0.0 |
| O/N=C(/NO)c1coc(N[C@@H](O)C(F)F)n1 | 2.6 |